Relaxed molecules, calculated positions (Å). Atoms in no particular order

atom	x (Å)	y (Å)	z (Å)
H1	-0.17	0.76	2.86
N2	-1.51	-0.76	0.18
H3	1.51	1.38	-2.09
C4	0.98	1.39	-1.14
H5	1.20	-1.81	-0.99
H6	0.59	-0.75	-2.25
H7	1.40	2.15	-0.49
C8	-1.09	0.31	1.00
H9	-0.08	1.61	-1.30
H10	-1.27	-2.10	-1.30
C11	0.58	-0.93	-1.17
H12	-1.12	-0.74	2.85
O13	1.14	0.14	-0.47
C14	-0.43	-0.12	2.28
H15	0.46	-0.70	2.06
C16	-0.82	-1.27	-0.75
O17	-1.38	1.45	0.73

SMILES: COC/C=N\C(C)=O


atom	x (Å)	y (Å)	z (Å)
H1	-1.31	2.00	1.55
H2	2.36	-1.36	1.60
C3	-0.27	0.99	-0.18
C4	2.23	-0.14	-1.47
H5	-2.96	0.45	-0.52
H6	0.56	-2.85	-0.49
H7	2.93	-0.97	-1.51
C8	-0.83	2.08	-0.63
C9	-1.49	1.53	0.59
H10	-3.62	1.39	0.84
H11	2.21	0.39	1.77
Si12	0.92	-0.43	-0.18
H13	1.78	-0.03	-2.46
C14	-0.07	-1.96	-0.55
H15	0.89	-0.67	2.28
C16	-2.78	0.79	0.50
H17	2.79	0.77	-1.26
C18	1.66	-0.52	1.53
F19	-2.75	-0.35	1.31
H20	-0.88	-2.07	0.17
H21	-0.51	-1.92	-1.55
H22	-0.84	2.87	-1.35

SMILES: C[Si](C)(C)C1=C[C@H]1CF


atom	x (Å)	y (Å)	z (Å)
C1	0.06	3.32	0.91
C2	0.54	-0.97	-0.38
H3	-0.69	4.06	0.64
C4	-0.04	-0.31	-1.63
O5	-1.44	-0.45	-1.71
C6	0.23	-2.47	-0.42
H7	0.42	-0.87	1.77
H8	-1.08	-0.43	0.94
N9	1.29	-3.73	1.62
H10	0.34	3.42	1.95
H11	1.63	-0.83	-0.39
H12	-1.82	0.24	-1.14
O13	0.40	1.01	1.04
H14	0.62	-2.90	-1.34
C15	0.81	-3.19	0.71
C16	0.00	-0.36	0.91
H17	0.38	-0.79	-2.51
H18	-0.85	-2.62	-0.42
H19	0.96	3.47	0.31
H20	0.26	0.74	-1.66
O21	-1.55	1.71	0.15
C22	-0.47	1.95	0.65

SMILES: CC(=O)OC[C@H](CO)CC#N


atom	x (Å)	y (Å)	z (Å)
H1	0.14	0.83	2.69
H2	2.70	-0.38	-4.33
C3	1.21	-0.52	0.43
C4	-2.89	-2.55	1.15
H5	-2.29	0.86	3.33
H6	-1.41	2.29	3.91
H7	-2.05	-3.22	1.29
H8	1.32	0.99	-3.12
H9	1.18	-0.96	1.42
C10	-0.59	1.41	2.12
H11	3.53	1.06	-3.69
C12	-1.00	0.61	0.89
O13	-1.59	-0.61	1.40
O14	-2.67	-0.87	-0.56
H15	-0.59	1.43	-1.65
H16	3.10	-1.43	-0.07
C17	-1.75	1.75	3.03
C18	0.23	0.82	-1.29
H19	-3.62	-3.00	0.49
C20	2.35	-0.25	-1.68
O21	3.45	-0.57	-2.41
C22	1.31	0.56	-2.13
C23	3.53	-0.03	-3.71
H24	-3.33	-2.35	2.13
H25	4.46	-0.38	-4.12
C26	0.17	0.29	-0.01
Cl27	-2.93	2.82	2.21
H28	-1.76	1.14	0.33
C29	2.29	-0.80	-0.39
H30	-0.09	2.32	1.78
C31	-2.40	-1.27	0.54

SMILES: COc1ccc([C@H](CCCl)OC(C)=O)cc1


atom	x (Å)	y (Å)	z (Å)
C1	2.00	-0.38	0.92
C2	1.54	0.27	-0.38
H3	-1.04	2.33	-1.39
S4	-1.81	0.08	-1.56
O5	0.75	-2.43	0.50
H6	-3.50	-0.26	0.01
H7	1.31	-0.48	-1.13
C8	1.00	-1.40	1.43
H9	2.16	0.39	1.68
H10	0.07	-0.90	1.72
H11	1.40	-1.87	2.33
H12	-2.06	0.48	0.79
H13	2.32	0.91	-0.81
C14	-2.72	0.50	-0.08
O15	0.02	1.67	0.84
C16	-0.53	1.38	-1.44
O17	-1.14	-1.22	-1.30
H18	-3.17	1.48	-0.20
C19	0.33	1.16	-0.21
H20	2.95	-0.88	0.73
H21	0.04	1.29	-2.36
H22	0.08	-2.12	-0.12

SMILES: C[S@](=O)CC(=O)CCCO


atom	x (Å)	y (Å)	z (Å)
H1	-0.67	-0.12	-3.10
C2	-0.11	-1.34	1.57
C3	-0.03	0.83	0.24
C4	-0.75	0.51	-2.22
C5	1.35	-1.51	1.61
O6	-0.93	1.92	0.26
H7	1.10	-0.28	-1.30
O8	0.28	1.51	-2.11
C9	-0.69	-0.29	0.97
H10	-1.73	0.85	-1.96
H11	-0.64	2.52	-0.44
Br12	1.89	-2.87	2.91
H13	-0.70	-2.09	2.08
O14	2.18	-0.93	0.98
C15	0.28	0.42	-1.19
H16	0.92	1.10	0.72
H17	-1.77	-0.22	1.00

SMILES: O=C(Br)/C=C\[C@H](O)[C@H]1CO1